Reaction enthalpies from bond strengths, calculated (gas phase, 298.15 K, bond dissociation enthalpies in kJ/mol, ±2 kJ/mol)

CC(=O)C(=O)c1ccc(Cl)cc1 + CCl (chloromethane) -> CC(=O)c1ccc(Cl)cc1 + CC(=O)Cl (acetyl chloride): ΔH -55.9 kJ/mol
  broken: C-C in CC(=O)C(=O)c1ccc(Cl)cc1 303.4, C-Cl in CCl (chloromethane) 349.7
  formed: C-C in CC(=O)c1ccc(Cl)cc1 356.6, C-Cl in CC(=O)Cl (acetyl chloride) 352.4